Acidities (calculated, isolated molecules, 298.15 K, ±2 kJ/mol):

COCOc1cccc(C(C)=O)c1

ion formed	atom	deprotonation enthalpy (kJ/mol)
[CH2-]C(=O)c1cccc(OCOC)c1	C	1517

COCOc1cccc(N)c1

ion formed	atom	deprotonation enthalpy (kJ/mol)
COCOc1cccc([NH-])c1	N	1530